Effects of one substituent (computed, isolated molecules, 298.15 K, ±0.6 kcal/mol)

Bond dissociation enthalpy:

substituent: molecule | product | bond dissociation enthalpy (kcal/mol)
tert-butyl: CC(=O)NCNc1cccc(C(C)(C)C)c1 | CC(=O)NCNc1[c]c(C(C)(C)C)ccc1 + [H] | 110.1
acetyl: CC(=O)NCNc1cccc(C(C)=O)c1 | CC(=O)NCNc1[c]c(C(C)=O)ccc1 + [H] | 111.0
vinyl: C=Cc1cccc(NCNC(C)=O)c1 | C=Cc1[c]c(NCNC(C)=O)ccc1 + [H] | 111.2
carbamoyl: CC(=O)NCNc1cccc(C(N)=O)c1 | CC(=O)NCNc1[c]c(C(N)=O)ccc1 + [H] | 112.0
dimethylamino: CC(=O)NCNc1cccc(N(C)C)c1 | CC(=O)NCNc1[c]c(N(C)C)ccc1 + [H] | 112.1
mercapto: CC(=O)NCNc1cccc(S)c1 | CC(=O)NCNc1[c]c(S)ccc1 + [H] | 112.3
acetamido: CC(=O)NCNc1cccc(NC(C)=O)c1 | CC(=O)NCNc1[c]c(NC(C)=O)ccc1 + [H] | 112.8
methylsulfonyl: CC(=O)NCNc1cccc(S(C)(=O)=O)c1 | CC(=O)NCNc1[c]c(S(C)(=O)=O)ccc1 + [H] | 113.0
methyl: CC(=O)NCNc1cccc(C)c1 | CC(=O)NCNc1[c]c(C)ccc1 + [H] | 113.4
formyl: CC(=O)NCNc1cccc(C=O)c1 | CC(=O)NCNc1[c]c(C=O)ccc1 + [H] | 113.7
ethynyl: C#Cc1cccc(NCNC(C)=O)c1 | C#Cc1[c]c(NCNC(C)=O)ccc1 + [H] | 114.8
chloro: CC(=O)NCNc1cccc(Cl)c1 | CC(=O)NCNc1[c]c(Cl)ccc1 + [H] | 115.3

vinyl: C=CCNC(=O)NCC(C)=O | C=C[CH]NC(=O)NCC(C)=O + [H] | 78.7
carbamoyl: CC(=O)CNC(=O)NCC(N)=O | CC(=O)CNC(=O)N[CH]C(N)=O + [H] | 84.4
cyano: CC(=O)CNC(=O)NCC#N | CC(=O)CNC(=O)N[CH]C#N + [H] | 84.4
aminomethyl: CC(=O)CNC(=O)NCCN | CC(=O)CNC(=O)N[CH]CN + [H] | 92.5
cyclopropyl: CC(=O)CNC(=O)NCC1CC1 | CC(=O)CNC(=O)N[CH]C1CC1 + [H] | 92.7
ethyl: CCCNC(=O)NCC(C)=O | CC[CH]NC(=O)NCC(C)=O + [H] | 93.1
methylsulfonyl: CC(=O)CNC(=O)NCS(C)(=O)=O | CC(=O)CNC(=O)N[CH]S(C)(=O)=O + [H] | 93.5
isopropyl: CC(=O)CNC(=O)NCC(C)C | CC(=O)CNC(=O)N[CH]C(C)C + [H] | 94.3
tert-butyl: CC(=O)CNC(=O)NCC(C)(C)C | CC(=O)CNC(=O)N[CH]C(C)(C)C + [H] | 94.4
benzyl: CC(=O)CNC(=O)NCCc1ccccc1 | CC(=O)CNC(=O)N[CH]Cc1ccccc1 + [H] | 94.7
methoxy: COCNC(=O)NCC(C)=O | CO[CH]NC(=O)NCC(C)=O + [H] | 94.9
acetoxy: CC(=O)CNC(=O)NCOC(C)=O | CC(=O)CNC(=O)N[CH]OC(C)=O + [H] | 97.8

Oxime formation with NO:

substituent: molecule | product | reaction enthalpy (kcal/mol)
methylsulfonyl: CS(=O)(=O)CC(=O)C[N+](=O)[O-] | CS(=O)(=O)CC(C[N+](=O)[O-])=NO + O | -15.0
carbamoyl: NC(=O)CC(=O)C[N+](=O)[O-] | NC(=O)CC(C[N+](=O)[O-])=NO + O | -14.2
carboxy: O=C(O)CC(=O)C[N+](=O)[O-] | O=C(O)CC(C[N+](=O)[O-])=NO + O | -14.1
chloro: O=C(CCl)C[N+](=O)[O-] | O=[N+]([O-])CC(CCl)=NO + O | -13.9
mercapto: O=C(CS)C[N+](=O)[O-] | O=[N+]([O-])CC(CS)=NO + O | -13.3
cyclopropyl: O=C(CC1CC1)C[N+](=O)[O-] | O=[N+]([O-])CC(CC1CC1)=NO + O | -12.6
acetamido: CC(=O)NCC(=O)C[N+](=O)[O-] | CC(=O)NCC(C[N+](=O)[O-])=NO + O | -12.4
tert-butyl: CC(C)(C)CC(=O)C[N+](=O)[O-] | CC(C)(C)CC(C[N+](=O)[O-])=NO + O | -12.2
aminomethyl: NCCC(=O)C[N+](=O)[O-] | NCCC(C[N+](=O)[O-])=NO + O | -12.0
H: CC(=O)C[N+](=O)[O-] | CC(C[N+](=O)[O-])=NO + O | -11.9
ethyl: CCCC(=O)C[N+](=O)[O-] | CCCC(C[N+](=O)[O-])=NO + O | -11.7
methyl: CCC(=O)C[N+](=O)[O-] | CCC(C[N+](=O)[O-])=NO + O | -11.2